## Computed conformers (isolated molecules, atoms numbered as in the SMILES, hydrogens last, machine-learned potential, ±0.004 eV)

### C1CC[C@@H]2CCC[C@H]3CCCS[C@H]3[C@H]2SC1

conformer: shape, ΔE (eV)
1: C7 on C8 axial; C14 on C13 equatorial, 0.000
2: C7 on C8 equatorial; C14 on C13 axial, 0.044
3: differs in other angles, 0.087
4: differs in other angles, 0.120
5: differs in other angles, 0.252

### C1CC[C@@H]2CCC[C@@H]3CCNC[C@]23CC1

1: C3 on C4 equatorial; C9 on C8 equatorial; C12 on C13 axial; C14 on C13 equatorial; C7 on C8 axial; C14 on C13 axial; C4 on C13 equatorial, 0.000
2: differs in other angles, 0.222
3: differs in other angles, 0.264
4: differs in other angles, 0.278

### C1CC[C@@H]2CCC[C@H]3CCNC[C@@]23CC1

1: C3 on C4 equatorial; C9 on C8 axial; C12 on C13 equatorial; C14 on C13 axial; C7 on C8 equatorial; C14 on C13 equatorial; C4 on C13 axial, 0.000
2: C3 on C4 equatorial; C9 on C8 axial; C12 on C13 equatorial; C14 on C13 axial; C7 on C8 equatorial; C14 on C13 equatorial; C4 on C13 axial, 0.038